## Isomers (calculated, isolated molecules, 298.15 K, ±0.013 eV)

### C12H15N3O3S

isomer: enthalpy above the lowest of these (eV)
- NC(=O)c1cnc(S(=O)(=O)[C@@H]2C[C@H]3CCC[C@H]32)nc1: 0.000
- NC(=O)c1cnc(S(=O)(=O)[C@@H]2C[C@@H]3CCC[C@@H]32)nc1: 0.075
- NC(=O)c1cnc(S(=O)(=O)[C@@H]2C[C@@H]3CCC[C@H]32)nc1: 0.941
- NC(=O)c1cnc(S(=O)(=O)[C@@H]2C[C@H]3CCC[C@@H]32)nc1: 1.024

### C12H22N2

- C1C[C@@H]2CCC[C@@H]3CNN[C@H]3C[C@H]2C1: 0.000
- C1C[C@@H]2CCC[C@@H]3CNN[C@@H]3C[C@@H]2C1: 0.044
- C1C[C@@H]2CCC[C@@H]3CNN[C@H]3C[C@@H]2C1: 0.122
- C1C[C@@H]2CCC[C@H]3CNN[C@@H]3C[C@@H]2C1: 0.216

### C12H23N5O6S

- CN[C@@H]([C@@H](O)OC)N(Cc1cc[nH]n1)[C@@H](C)[C@H](C(=O)O)S(N)(=O)=O: 0.000
- CN[C@@H]([C@@H](O)OC)N(Cc1cc[nH]n1)[C@@H](C)[C@@H](C(=O)O)S(N)(=O)=O: 0.054
- CN[C@@H]([C@@H](O)OC)N(Cc1cc[nH]n1)[C@H](C)[C@H](C(=O)O)S(N)(=O)=O: 0.083
- CN[C@@H]([C@@H](O)OC)N(Cc1cc[nH]n1)[C@H](C)[C@@H](C(=O)O)S(N)(=O)=O: 0.340